Calculated heats of reaction (isolated molecules, 298.15 K, ±3 kJ/mol)

reaction	heat of reaction (kJ/mol)	ΔG (kJ/mol)	log10 K
FC(F)(F)COCBr + chlorine, ClCl -> FC(F)(F)C(Cl)OCBr + hydrogen chloride, Cl	-116.2	-112.6	19.7
FC(F)(F)COCBr + chlorine, ClCl -> FC(F)(F)COC(Cl)Br + hydrogen chloride, Cl	-114.0	-110.6	19.4